Conformers of COC/C=C/[C@H](C=O)N(C)C (computed, isolated molecules, atoms numbered as in the SMILES, hydrogens last, machine-learned potential, ±0.4 kJ/mol)

| conformer | shape | relative energy (kJ/mol) |
| --- | --- | --- |
| 1 | C1-O2-C3-C4 -180°; O2-C3-C4-C5 0°; C4-C5-C6-C7 -109°; C5-C6-C7-O8 106°; C5-C6-N9-C10 -58° | 0.0 |
| 2 | C1-O2-C3-C4 69°; O2-C3-C4-C5 -125°; C4-C5-C6-C7 -109°; C5-C6-C7-O8 101°; C5-C6-N9-C10 180° | 1.4 |
| 3 | C1-O2-C3-C4 177°; O2-C3-C4-C5 122°; C4-C5-C6-C7 -111°; C5-C6-C7-O8 105°; C5-C6-N9-C10 -58° | 1.6 |
| 4 | C1-O2-C3-C4 -178°; O2-C3-C4-C5 -126°; C4-C5-C6-C7 -109°; C5-C6-C7-O8 108°; C5-C6-N9-C10 -59° | 3.8 |
| 5 | C1-O2-C3-C4 -177°; O2-C3-C4-C5 5°; C4-C5-C6-C7 -129°; C5-C6-C7-O8 13°; C5-C6-N9-C10 -70° | 4.0 |